Calculated positions (Å) and forces (eV/Å, ±0.009), distorted molecules. Atoms in the order of the SMILES, hydrogens last

**C=C[C@H](S/C=C\OC)C1CCC1**

Energy above the relaxed shape: 0.432 eV

atom	x (Å)	y (Å)	z (Å)	Fx (eV/Å)	Fy (eV/Å)	Fz (eV/Å)
C1	-0.061	2.390	-0.707	1.102	0.205	1.466
C2	0.607	1.678	0.243	-1.753	1.919	-1.965
C3	0.452	0.270	0.426	1.007	-2.635	0.757
S4	-0.344	-0.179	2.077	0.566	0.307	-0.819
C5	-1.847	0.682	1.951	-0.711	-0.245	-0.600
C6	-2.726	0.612	0.933	-0.811	0.132	-0.208
O7	-2.524	-0.122	-0.204	0.331	0.216	0.744
C8	-3.655	-0.204	-1.057	1.307	2.366	-0.531
C9	1.835	-0.464	0.426	-1.690	0.079	0.438
C10	2.618	-0.488	-0.888	-0.008	1.323	-0.355
C11	3.052	-1.898	-0.506	1.333	-0.743	-1.112
C12	1.859	-2.039	0.420	-0.439	1.571	-0.381
H13	-0.753	1.945	-1.370	-0.523	-0.550	-0.557
H14	0.057	3.472	-0.774	0.080	-0.359	0.001
H15	1.216	2.219	0.902	0.970	0.538	0.953
H16	-0.149	-0.192	-0.343	-0.316	0.045	-0.186
H17	-2.139	1.283	2.786	-0.041	0.257	0.303
H18	-3.707	1.155	0.962	1.080	-0.403	0.062
H19	-3.308	-0.730	-1.920	-0.105	-0.454	-0.457
H20	-3.940	0.838	-1.368	0.019	-0.919	0.204
H21	-4.443	-0.669	-0.561	-1.428	-0.902	0.618
H22	2.404	-0.077	1.263	0.387	0.044	0.081
H23	3.360	0.328	-1.047	-0.348	-0.751	0.139
H24	1.916	-0.449	-1.746	0.364	-0.255	0.429
H25	3.157	-2.591	-1.346	-0.090	-0.101	0.194
H26	4.025	-1.891	0.013	-0.491	0.042	0.033
H27	0.962	-2.403	-0.080	0.067	-0.133	-0.057
H28	1.977	-2.504	1.363	0.143	-0.593	0.805

**Cc1ccc(CC(N)=C=O)cc1**

Energy above the relaxed shape: 0.165 eV

atom	x (Å)	y (Å)	z (Å)	Fx (eV/Å)	Fy (eV/Å)	Fz (eV/Å)
C1	-2.054	2.574	-1.760	-0.005	-0.009	-0.006
C2	-1.221	1.682	-0.885	-0.116	0.058	0.013
C3	-1.725	1.162	0.304	-2.326	0.592	0.738
C4	-0.958	0.310	1.095	-0.155	0.026	0.074
C5	0.335	-0.039	0.723	0.030	-0.019	-0.010
C6	1.170	-0.966	1.576	0.000	-0.007	0.007
C7	1.616	-2.186	0.811	-0.020	0.027	0.005
N8	0.704	-3.087	0.182	-0.007	-0.022	0.031
C9	2.903	-2.441	0.652	0.004	-0.009	-0.006
O10	4.042	-2.650	0.531	-0.002	-0.002	0.002
C11	0.843	0.478	-0.469	0.008	0.019	-0.036
C12	0.078	1.327	-1.256	0.009	-0.018	0.021
H13	-2.540	1.998	-2.549	0.004	0.006	-0.002
H14	-2.834	3.070	-1.185	0.009	-0.003	0.003
H15	-1.442	3.337	-2.239	0.001	0.000	-0.001
H16	-2.829	1.449	0.648	2.554	-0.662	-0.800
H17	-1.372	-0.082	2.016	0.011	0.002	-0.010
H18	2.044	-0.435	1.961	-0.005	0.001	-0.006
H19	0.582	-1.276	2.444	0.001	0.000	0.001
H20	0.108	-3.537	0.864	0.019	0.008	-0.021
H21	0.112	-2.596	-0.475	0.000	0.012	-0.007
H22	1.845	0.210	-0.781	-0.008	0.001	0.006
H23	0.494	1.724	-2.174	-0.009	0.000	0.003

**CO[C@H](O)/C=C/c1cccs1**

Energy above the relaxed shape: 2.163 eV

atom	x (Å)	y (Å)	z (Å)	Fx (eV/Å)	Fy (eV/Å)	Fz (eV/Å)
C1	-3.600	-0.847	0.543	-3.670	-2.386	1.561
O2	-2.343	-0.481	0.290	2.022	1.305	-1.379
C3	-1.507	-0.422	1.373	-1.347	-1.339	2.354
O4	-1.908	0.553	2.351	-1.707	-7.806	2.342
C5	-0.134	-0.192	0.951	2.248	0.158	3.800
C6	0.284	-0.019	-0.259	3.093	0.737	-2.330
C7	1.713	0.278	-0.734	-5.133	-0.826	1.487
C8	2.088	0.509	-1.986	-2.746	-0.495	-2.996
C9	3.407	0.683	-2.188	4.833	0.571	3.326
C10	4.150	0.655	-0.921	-9.202	-1.446	-2.472
S11	2.877	0.347	0.354	4.962	0.554	1.049
H12	-4.156	-0.219	1.275	0.635	-0.092	-0.295
H13	-3.641	-1.926	0.995	0.032	1.562	-0.781
H14	-4.226	-0.838	-0.368	0.689	-0.085	0.251
H15	-1.633	-1.392	1.973	0.398	1.047	-0.773
H16	-1.720	1.323	2.040	1.845	7.584	-3.007
H17	0.625	-0.115	1.835	-1.505	-0.181	-1.574
H18	-0.384	-0.093	-1.049	-1.284	-0.100	-1.359
H19	1.332	0.454	-2.773	0.383	0.138	0.067
H20	3.969	0.872	-3.075	-0.180	0.036	-0.590
H21	5.064	0.852	-0.701	5.634	1.063	1.315

**NC(=O)CC(=O)NCS**

Energy above the relaxed shape: 7.864 eV

atom	x (Å)	y (Å)	z (Å)	Fx (eV/Å)	Fy (eV/Å)	Fz (eV/Å)
N1	-1.417	1.352	-2.073	-10.395	18.498	-10.271
C2	-1.180	0.441	-1.469	-1.242	-15.717	15.111
O3	-2.004	-0.223	-0.491	2.118	2.606	-4.469
C4	0.130	0.065	-1.415	7.038	-6.163	-0.823
C5	0.850	-0.305	0.005	8.756	6.417	-9.936
O6	2.075	-0.091	0.162	0.362	0.995	-1.360
N7	0.270	-0.826	0.848	-15.329	-7.765	10.878
C8	0.598	-1.087	2.293	1.469	-1.593	-3.211
S9	0.589	0.327	3.228	1.088	3.519	1.332
H10	-2.663	1.819	-1.987	4.809	-1.953	-0.274
H11	-0.781	2.061	-2.482	-0.560	-1.297	0.322
H12	0.867	0.637	-2.019	-0.519	-0.012	0.658
H13	0.218	-1.082	-2.011	-0.383	3.044	1.663
H14	-0.950	-0.940	0.648	3.873	0.910	-0.193
H15	1.653	-1.436	2.157	-0.995	-0.559	0.918
H16	-0.201	-1.762	2.741	1.460	0.546	-0.803
H17	1.709	1.078	2.711	-1.550	-1.476	0.456

**COC(=O)/C=C/C=C/C=C\[Si](C)(C)C**

Energy above the relaxed shape: 0.358 eV

atom	x (Å)	y (Å)	z (Å)	Fx (eV/Å)	Fy (eV/Å)	Fz (eV/Å)
C1	-1.260	5.064	-4.480	0.495	0.166	0.248
O2	-1.725	4.371	-3.311	-0.621	0.113	-0.109
C3	-0.957	3.345	-2.887	-1.301	0.945	1.123
O4	0.074	3.075	-3.402	1.657	-0.843	-0.854
C5	-1.531	2.724	-1.658	0.928	-0.505	-0.861
C6	-0.887	1.670	-1.087	0.977	1.826	-2.505
C7	-1.352	1.047	0.054	0.983	-2.396	1.153
C8	-0.699	-0.010	0.612	-0.280	-0.143	0.803
C9	-1.180	-0.705	1.804	0.358	-0.494	-0.222
C10	-0.565	-1.755	2.423	0.259	1.279	-1.714
Si11	1.025	-2.559	1.908	0.886	-0.201	0.470
C12	1.340	-3.941	3.156	1.196	-0.058	-1.345
C13	0.926	-3.300	0.201	-0.078	-0.692	0.123
C14	2.468	-1.331	1.992	-0.296	-1.044	-0.405
H15	-1.168	4.376	-5.320	-0.120	0.076	0.056
H16	-1.979	5.869	-4.689	0.270	-0.490	0.184
H17	-0.260	5.480	-4.275	-0.424	-0.083	-0.137
H18	-2.456	3.132	-1.320	-0.432	0.078	0.368
H19	0.069	1.363	-1.584	-0.942	0.156	0.640
H20	-2.281	1.318	0.453	-1.195	0.580	0.610
H21	0.235	-0.374	0.204	0.072	0.207	-0.228
H22	-2.137	-0.372	2.167	-0.273	0.200	0.217
H23	-1.059	-2.170	3.247	-0.750	-0.493	1.179
H24	2.292	-4.467	2.900	-0.612	0.387	0.103
H25	0.568	-4.684	3.104	-0.510	-0.345	0.191
H26	1.465	-3.566	4.147	-0.135	0.232	0.787
H27	0.770	-2.552	-0.553	-0.122	0.422	-0.424
H28	0.095	-4.019	0.126	0.252	0.220	0.051
H29	1.849	-3.832	-0.062	-0.152	0.099	0.153
H30	2.535	-0.890	2.961	0.107	0.246	0.792
H31	3.413	-1.827	1.754	-0.067	-0.023	0.104
H32	2.349	-0.533	1.293	-0.128	0.579	-0.552

**C=C[C@H](Br)C[C@@H](C=C)C(C)C**

Energy above the relaxed shape: 6.171 eV

atom	x (Å)	y (Å)	z (Å)	Fx (eV/Å)	Fy (eV/Å)	Fz (eV/Å)
C1	-3.229	-2.490	-0.931	-2.747	-3.521	-5.558
C2	-2.697	-1.943	0.072	3.416	3.023	1.473
C3	-1.277	-1.551	-0.009	0.450	-2.140	2.429
Br4	-0.543	-2.638	1.715	-0.070	0.653	-0.803
C5	-0.916	-0.161	0.171	-1.315	2.451	-1.036
C6	0.501	0.229	0.316	-5.156	6.219	-13.700
C7	1.074	-0.335	-1.240	0.170	0.779	2.121
C8	1.972	-1.310	-1.414	1.045	-0.664	4.058
C9	0.816	1.717	0.286	2.278	-1.433	0.527
C10	2.362	1.933	0.203	-5.114	4.882	2.179
C11	0.248	2.408	1.426	6.392	-0.078	5.438
H12	-4.293	-2.643	-0.928	-0.386	-0.057	0.005
H13	-2.785	-2.925	-1.914	-0.120	1.013	2.159
H14	-3.250	-1.454	0.826	-0.641	-0.002	0.945
H15	-0.682	-2.037	-0.731	0.228	-0.652	-0.990
H16	-1.420	0.435	-0.685	0.833	-0.858	0.947
H17	-1.379	0.215	1.018	-1.536	0.627	1.854
H18	0.968	-0.302	0.826	7.407	-7.948	9.041
H19	0.698	0.240	-2.082	-0.106	0.001	-0.010
H20	2.398	-1.840	-0.234	-1.115	1.348	-4.134
H21	2.456	-1.529	-2.370	-0.263	-0.315	0.521
H22	0.438	2.094	-0.591	-1.152	0.920	-2.221
H23	2.781	1.618	1.051	2.249	-1.886	2.680
H24	2.490	3.052	0.223	-0.247	-0.599	0.497
H25	2.697	1.809	-0.693	2.528	-2.301	-5.025
H26	-0.711	2.496	1.548	-5.627	-0.495	0.421
H27	0.567	3.454	1.703	0.438	-0.957	-0.937
H28	0.763	1.729	2.509	-1.838	1.987	-2.883